# Bonds broken and formed, calculated (gas phase, 298.15 K, bond dissociation enthalpies in kcal/mol, from a machine-learned potential, ±0.5 kcal/mol)

SC1CSCS1 + chlorine, ClCl -> hydrogen chloride, Cl + SC1(Cl)CSCS1: ΔH -26.4 kcal/mol
  broken: H-C in SC1CSCS1 88.5, Cl-Cl in chlorine, ClCl 57.8
  formed: H-Cl in hydrogen chloride, Cl 103.0, C-Cl in SC1(Cl)CSCS1 69.7

c1ccc(CC2CSCS2)cc1 + chloromethane, CCl -> ethylbenzene, CCc1ccccc1 + ClC1CSCS1: ΔH 1.8 kcal/mol
  broken: C-C in c1ccc(CC2CSCS2)cc1 70.5, C-Cl in chloromethane, CCl 83.6
  formed: C-C in ethylbenzene, CCc1ccccc1 77.5, C-Cl in ClC1CSCS1 74.8

c1csc(C2CSCS2)c1 + chlorine, ClCl -> ClC1SCSC1c1cccs1 + hydrogen chloride, Cl: ΔH -28.4 kcal/mol
  broken: C-H in c1csc(C2CSCS2)c1 91.3, Cl-Cl in chlorine, ClCl 57.8
  formed: C-Cl in ClC1SCSC1c1cccs1 74.5, H-Cl in hydrogen chloride, Cl 103.0

C#CCC1NC1C(N)=O + hydrogen bromide, Br -> C#CCBr + NC(=O)C1CN1: ΔH 11.6 kcal/mol
  broken: C-C in C#CCC1NC1C(N)=O 86.7, Br-H in hydrogen bromide, Br 87.2
  formed: C-Br in C#CCBr 56.5, C-H in NC(=O)C1CN1 105.8